# Calculated effects of one substituent (gas phase, 298.15 K, machine-learned potential, ±0.6 kcal/mol)

## Addition of methanol to the carbonyl group with CO

substituent: molecule; product; reaction enthalpy (kcal/mol)
- cyano: N#CC(=O)CC(=O)S; COC(O)(C#N)CC(=O)S; -15.9
- H: O=CCC(=O)S; COC(O)CC(=O)S; -14.0
- allyl: C=CCC(=O)CC(=O)S; C=CCC(O)(CC(=O)S)OC; -13.5
- chloromethyl: O=C(S)CC(=O)CCl; COC(O)(CCl)CC(=O)S; -12.9
- methyl: CC(=O)CC(=O)S; COC(C)(O)CC(=O)S; -12.5
- phenyl: O=C(S)CC(=O)c1ccccc1; COC(O)(CC(=O)S)c1ccccc1; -9.4

## Bond dissociation enthalpy

substituent: molecule; product; bond dissociation enthalpy (kcal/mol)
- dimethylamino: COC(=O)c1cccc(NC(=O)CN(C)C)c1; COC(=O)c1c[c]cc(NC(=O)CN(C)C)c1 + [H]; 112.5
- aminomethyl: COC(=O)c1cccc(NC(=O)CCN)c1; COC(=O)c1c[c]cc(NC(=O)CCN)c1 + [H]; 112.7
- ethyl: CCCC(=O)Nc1cccc(C(=O)OC)c1; CCCC(=O)Nc1c[c]cc(C(=O)OC)c1 + [H]; 112.8
- hydroxy: COC(=O)c1cccc(NC(=O)CO)c1; COC(=O)c1c[c]cc(NC(=O)CO)c1 + [H]; 112.9
- methylthio: COC(=O)c1cccc(NC(=O)CSC)c1; COC(=O)c1c[c]cc(NC(=O)CSC)c1 + [H]; 112.9
- carboxy: COC(=O)c1cccc(NC(=O)CC(=O)O)c1; COC(=O)c1c[c]cc(NC(=O)CC(=O)O)c1 + [H]; 112.9
- mercapto: COC(=O)c1cccc(NC(=O)CS)c1; COC(=O)c1c[c]cc(NC(=O)CS)c1 + [H]; 112.9
- ethynyl: C#CCC(=O)Nc1cccc(C(=O)OC)c1; C#CCC(=O)Nc1c[c]cc(C(=O)OC)c1 + [H]; 112.9
- hydroxymethyl: COC(=O)c1cccc(NC(=O)CCO)c1; COC(=O)c1c[c]cc(NC(=O)CCO)c1 + [H]; 113.0
- chloro: COC(=O)c1cccc(NC(=O)CCl)c1; COC(=O)c1c[c]cc(NC(=O)CCl)c1 + [H]; 113.0
- methylsulfonyl: COC(=O)c1cccc(NC(=O)CS(C)(=O)=O)c1; COC(=O)c1c[c]cc(NC(=O)CS(C)(=O)=O)c1 + [H]; 113.0
- trifluoromethyl: COC(=O)c1cccc(NC(=O)CC(F)(F)F)c1; COC(=O)c1c[c]cc(NC(=O)CC(F)(F)F)c1 + [H]; 113.0

## Exchange of bromine for amino with N

substituent: molecule; product; reaction enthalpy (kcal/mol)
- chloro: COCCC(Cl)Br; COCCC(N)Cl + Br; -3.9
- phenoxy: COCCC(Br)Oc1ccccc1; COCCC(N)Oc1ccccc1 + Br; 0.4
- mercapto: COCCC(S)Br; COCCC(N)S + Br; 1.9
- 4-nitrophenyl: COCCC(Br)c1ccc([N+](=O)[O-])cc1; COCCC(N)c1ccc([N+](=O)[O-])cc1 + Br; 4.1
- H: COCCCBr; COCCCN + Br; 6.4
- isopropyl: COCCC(Br)C(C)C; COCCC(N)C(C)C + Br; 7.5
- dimethylamino: COCCC(Br)N(C)C; COCCC(N)N(C)C + Br; 10.4